# Conformers (calculated, gas phase, atoms numbered as in the SMILES, hydrogens last, ±0.4 kJ/mol)

## C=CC/C(F)=N\C

{"conformer": "1", "shape": "C1-C2-C3-C4 3°; C2-C3-C4-F5 93°", "energy_above_the_lowest_kj_per_mol": 0.0}
{"conformer": "2", "shape": "C1-C2-C3-C4 123°; C2-C3-C4-F5 73°", "energy_above_the_lowest_kj_per_mol": 0.6}
{"conformer": "3", "shape": "C1-C2-C3-C4 121°; C2-C3-C4-F5 75°", "energy_above_the_lowest_kj_per_mol": 1.8}
{"conformer": "4", "shape": "C1-C2-C3-C4 -115°; C2-C3-C4-F5 77°", "energy_above_the_lowest_kj_per_mol": 2.4}

## C=CC/C(N)=N/C

{"conformer": "1", "shape": "C1-C2-C3-C4 -115°; C2-C3-C4-N5 59°; C3-C4-N5-H13 -24°", "energy_above_the_lowest_kj_per_mol": 0.0}
{"conformer": "2", "shape": "C1-C2-C3-C4 -14°; C2-C3-C4-N5 -69°; C3-C4-N5-H13 163°", "energy_above_the_lowest_kj_per_mol": 5.0}
{"conformer": "3", "shape": "C1-C2-C3-C4 114°; C2-C3-C4-N5 70°; C3-C4-N5-H13 -161°", "energy_above_the_lowest_kj_per_mol": 8.0}

## C=CC/C(N)=N\C

{"conformer": "1", "shape": "C1-C2-C3-C4 6°; C2-C3-C4-N5 93°; C3-C4-N5-H13 -166°", "energy_above_the_lowest_kj_per_mol": 0.0}
{"conformer": "2", "shape": "C1-C2-C3-C4 113°; C2-C3-C4-N5 -9°; C3-C4-N5-H13 -30°", "energy_above_the_lowest_kj_per_mol": 0.9}
{"conformer": "3", "shape": "C1-C2-C3-C4 -114°; C2-C3-C4-N5 60°; C3-C4-N5-H13 -168°", "energy_above_the_lowest_kj_per_mol": 1.2}
{"conformer": "4", "shape": "C1-C2-C3-C4 -124°; C2-C3-C4-N5 -84°; C3-C4-N5-H13 -39°", "energy_above_the_lowest_kj_per_mol": 2.8}
{"conformer": "5", "shape": "C1-C2-C3-C4 123°; C2-C3-C4-N5 -79°; C3-C4-N5-H13 -169°", "energy_above_the_lowest_kj_per_mol": 5.5}

## C=CCC/C(=N/C)B(O)O

{"conformer": "1", "shape": "C1-C2-C3-C4 115°; C2-C3-C4-C5 -68°; C3-C4-C5-N6 -77°; C4-C5-B8-O9 107°; C5-B8-O9-H21 -178°", "energy_above_the_lowest_kj_per_mol": 0.0}
{"conformer": "2", "shape": "C1-C2-C3-C4 99°; C2-C3-C4-C5 54°; C3-C4-C5-N6 71°; C4-C5-B8-O9 47°; C5-B8-O9-H21 3°", "energy_above_the_lowest_kj_per_mol": 4.6}
{"conformer": "3", "shape": "C1-C2-C3-C4 115°; C2-C3-C4-C5 -67°; C3-C4-C5-N6 -77°; C4-C5-B8-O9 107°; C5-B8-O9-H21 3°", "energy_above_the_lowest_kj_per_mol": 5.9}

## C=CCC/C(=N\C)B(O)O

{"conformer": "1", "shape": "C1-C2-C3-C4 117°; C2-C3-C4-C5 -60°; C3-C4-C5-N6 -78°; C4-C5-B8-O9 -176°; C5-B8-O9-H21 0°; hydrogen bond O9-H···N6 2.18 Å", "energy_above_the_lowest_kj_per_mol": 0.0}
{"conformer": "2", "shape": "C1-C2-C3-C4 -118°; C2-C3-C4-C5 -63°; C3-C4-C5-N6 107°; C4-C5-B8-O9 178°; C5-B8-O9-H21 0°; hydrogen bond O9-H···N6 2.17 Å", "energy_above_the_lowest_kj_per_mol": 0.0}
{"conformer": "3", "shape": "C1-C2-C3-C4 111°; C2-C3-C4-C5 -68°; C3-C4-C5-N6 107°; C4-C5-B8-O9 -2°; C5-B8-O9-H21 -179°; hydrogen bond O10-H···N6 2.17 Å", "energy_above_the_lowest_kj_per_mol": 0.4}
{"conformer": "4", "shape": "C1-C2-C3-C4 -119°; C2-C3-C4-C5 59°; C3-C4-C5-N6 88°; C4-C5-B8-O9 -7°; C5-B8-O9-H21 -179°; hydrogen bond O10-H···N6 2.19 Å", "energy_above_the_lowest_kj_per_mol": 1.7}

## C=CCC/C(=N/C)C(C)=O

{"conformer": "1", "shape": "C1-C2-C3-C4 -5°; C2-C3-C4-C5 -66°; C3-C4-C5-N6 131°; C4-C5-C8-C9 108°", "energy_above_the_lowest_kj_per_mol": 0.0}
{"conformer": "2", "shape": "C1-C2-C3-C4 133°; C2-C3-C4-C5 -61°; C3-C4-C5-N6 119°; C4-C5-C8-C9 110°", "energy_above_the_lowest_kj_per_mol": 1.2}
{"conformer": "3", "shape": "C1-C2-C3-C4 119°; C2-C3-C4-C5 177°; C3-C4-C5-N6 0°; C4-C5-C8-C9 98°", "energy_above_the_lowest_kj_per_mol": 1.4}
{"conformer": "4", "shape": "C1-C2-C3-C4 113°; C2-C3-C4-C5 -63°; C3-C4-C5-N6 110°; C4-C5-C8-C9 -95°", "energy_above_the_lowest_kj_per_mol": 2.2}
{"conformer": "5", "shape": "C1-C2-C3-C4 117°; C2-C3-C4-C5 180°; C3-C4-C5-N6 -104°; C4-C5-C8-C9 94°", "energy_above_the_lowest_kj_per_mol": 2.5}